Computed torsional energies of CC#C[C@@H](Br)CO (isolated molecules, the rest relaxed at each angle, atoms numbered as in the SMILES, hydrogens last, machine-learned potential, ±0.004 eV):

C3-C4-C6-O7 angle (degrees),energy (eV)
0,0.296
15,0.298
30,0.225
45,0.151
60,0.118
75,0.139
90,0.201
105,0.259
120,0.260
135,0.192
150,0.095
165,0.018
180,0.000
195,0.053
210,0.163
225,0.282
240,0.344
255,0.312
270,0.223
285,0.134
300,0.085
315,0.096
330,0.163
345,0.251